## Calculated enthalpies of isomers (gas phase, 298.15 K, ±0.2 kcal/mol)

### C8H14N2O3

isomer: relative enthalpy (kcal/mol)
CO/C(CNC(C)=O)=N/CC(C)=O: 0.0
CO/C(CNC(C)=O)=N\CC(C)=O: 3.0

### C6H12BrO3P

COP(=O)(C/C=C\CBr)OC: 0.9
COP(=O)(C/C=C/CBr)OC: 0.0

### C16H17N3S

C#Cc1nc(C)c(C#C/N=C\C2CCCCC2)c(S)n1: 0.0
C#Cc1nc(C)c(C#C/N=C/C2CCCCC2)c(S)n1: 1.5

### C6H13NOS

CC(C)(C)C/C(S)=N\O: 3.1
CC(C)(C)C/C(S)=N/O: 0.0

### C7H10O3

CO/C=C\C=C\OC(C)=O: 1.8
CO/C=C/C=C/OC(C)=O: 0.8
CO/C=C/C=C\OC(C)=O: 0.0
CO/C=C\C=C/OC(C)=O: 1.3

### C14H19BF2N2O4

CCO/C(=C(\B(O)OC(F)F)c1cccnc1)[C@@H]1CCOCN1: 0.0
CCO/C(=C(/B(O)OC(F)F)c1cccnc1)[C@@H]1CCOCN1: 4.0